Effects of one substituent, calculated (gas phase, 298.15 K, from a machine-learned potential, ±2 kJ/mol)

**Addition of methanol to the carbonyl group with CO**

substituent,molecule,product,reaction enthalpy (kJ/mol)
isopropyl,CC(C)CC(C=O)C(=O)O,COC(O)C(CC(C)C)C(=O)O,-66
propynyl,CC#CCC(C=O)C(=O)O,CC#CCC(C(=O)O)C(O)OC,-66
4-fluorophenyl,O=CC(Cc1ccc(F)cc1)C(=O)O,COC(O)C(Cc1ccc(F)cc1)C(=O)O,-65
4-cyanophenyl,N#Cc1ccc(CC(C=O)C(=O)O)cc1,COC(O)C(Cc1ccc(C#N)cc1)C(=O)O,-63
propargyl,C#CCCC(C=O)C(=O)O,C#CCCC(C(=O)O)C(O)OC,-60
H,CC(C=O)C(=O)O,COC(O)C(C)C(=O)O,-59
dihydroxyboryl,O=CC(CB(O)O)C(=O)O,COC(O)C(CB(O)O)C(=O)O,-58
chloromethyl,O=CC(CCCl)C(=O)O,COC(O)C(CCCl)C(=O)O,-53

**Bond dissociation enthalpy**

substituent,molecule,product,bond dissociation enthalpy (kJ/mol)
dimethylamino,CN(C)CC#CCF,[C]#CCN(C)C + [CH2]F,511
ethyl,CCCC#CCF,[C]#CCCC + [CH2]F,515
methylthio,CSCC#CCF,[C]#CCSC + [CH2]F,515
benzyl,FCC#CCCc1ccccc1,[CH2]F + [C]#CCCc1ccccc1,515
ethynyl,C#CCC#CCF,[C]#CCC#C + [CH2]F,516
formyl,O=CCC#CCF,[C]#CCC=O + [CH2]F,516
cyano,N#CCC#CCF,[C]#CCC#N + [CH2]F,518
methylsulfonyl,CS(=O)(=O)CC#CCF,[C]#CCS(C)(=O)=O + [CH2]F,520

substituent,molecule,product,bond dissociation enthalpy (kJ/mol)
methylthio,CSC1CCN(C(C)(C)C)CC1,CSC1C[CH]N(C(C)(C)C)CC1 + [H],378
methoxy,COC1CCN(C(C)(C)C)CC1,COC1C[CH]N(C(C)(C)C)CC1 + [H],381
methoxycarbonyl,COC(=O)C1CCN(C(C)(C)C)CC1,COC(=O)C1C[CH]N(C(C)(C)C)CC1 + [H],381
amino,CC(C)(C)N1CCC(N)CC1,CC(C)(C)N1[CH]CC(N)CC1 + [H],381
isopropyl,CC(C)C1CCN(C(C)(C)C)CC1,CC(C)C1C[CH]N(C(C)(C)C)CC1 + [H],381
vinyl,C=CC1CCN(C(C)(C)C)CC1,C=CC1C[CH]N(C(C)(C)C)CC1 + [H],382
ethyl,CCC1CCN(C(C)(C)C)CC1,CCC1C[CH]N(C(C)(C)C)CC1 + [H],382
H,CC(C)(C)N1CCCCC1,CC(C)(C)N1[CH]CCCC1 + [H],382